**Calculated reaction enthalpies from bond strengths (gas phase, 298.15 K, bond dissociation enthalpies in kJ/mol, machine-learned potential, ±2 kJ/mol)**

Cc1ccc(Br)s1 + OO (hydrogen peroxide) -> CO (methanol) + Oc1ccc(Br)s1
Broken: C-C in Cc1ccc(Br)s1 453.5, O-O in OO (hydrogen peroxide) 209.5
Formed: C-O in CO (methanol) 384.1, C-O in Oc1ccc(Br)s1 461.5
ΔH = 663.0 - 845.6 = -182.6 kJ/mol